Enthalpies of isomers of C10H18S (computed, isolated molecules, 298.15 K, machine-learned potential, ±0.9 kJ/mol)

isomer: ΔH relative to the lowest isomer listed (kJ/mol)
C=C[C@@H]1CCC[C@@H](SC)CC1: 1.4
C=C[C@@H]1CCC[C@H](SC)CC1: 0.0